Isomers, computed (gas phase, 298.15 K):

**C7H7BrF2N2 (±2 kJ/mol)**

isomer,enthalpy above the lowest of these (kJ/mol)
N[C@@]1(C(F)F)Cc2c(Br)c[nH]c21,182.4
CNc1ncc(C(F)F)cc1Br,0.0

**C9H19N (±0.8 kJ/mol)**

isomer,enthalpy above the lowest of these (kJ/mol)
CC(C)[C@@H]1CC[C@@H](CN)C1,0.0
CC(C)[C@@H]1CC[C@H](CN)C1,0.3

**C8H15OP (±1.9 kJ/mol)**

isomer,enthalpy above the lowest of these (kJ/mol)
CP(C)C/C(O)=C/C1CC1,73.4
CC(=O)C/C=C(/C)P(C)C,0.0
CP(C)[C@@H](O)/C=C\C1CC1,109.7
CP(C)/C=C/[C@@H](O)C1CC1,99.5
C=C(C)[C@@H](O)/C=C/P(C)C,64.6
COCCC=C=CP(C)C,154.4
CP(C)/C=C/C=C/CCO,58.3
COCC=C=CCP(C)C,167.0

**C12H20ClN7O2S (±4 kJ/mol)**

isomer,enthalpy above the lowest of these (kJ/mol)
N[C@@]1(Cl)NC[C@@H](Oc2[nH]nnc2NC(=O)NC2CCCC2)CS1,0.0
CC(C)(c1cc(Cl)cc2nn[nH]c12)[C@@H](N)S(=O)(=O)[C@H](CN)NN,144.8

**C8H9NO4 (±1 kJ/mol)**

isomer,enthalpy above the lowest of these (kJ/mol)
CC(=O)[C@@H]1C(=O)NC(=O)[C@@H]1[C@H]1CO1,13.9
CC(=O)[C@@H]1C(=O)NC(=O)[C@@H]1[C@@H]1CO1,15.0
CC(=O)[C@@H]1C(=O)NC(=O)[C@H]1[C@H]1CO1,2.9
CC(=O)[C@@H]1C(=O)NC(=O)[C@H]1[C@@H]1CO1,0.0

**C7H11ClO2S (±0.9 kJ/mol)**

isomer,enthalpy above the lowest of these (kJ/mol)
C=C[C@@H](OC/C=C/Cl)[S@](C)=O,0.0
C=C[C@@H](OC/C=C\Cl)[S@@](C)=O,3.8
C=C[C@@H](OC/C=C\Cl)[S@](C)=O,3.5
C=C[C@@H](OC/C=C/Cl)[S@@](C)=O,2.6

**C15H28N2 (±1.1 kJ/mol)**

isomer,enthalpy above the lowest of these (kJ/mol)
C1CCN[C@@H]2C[C@@H]3CCCCNC[C@@H]3[C@H]2CC1,16.6
C1CCN[C@@H]2C[C@H]3CCCCNC[C@@H]3[C@@H]2CC1,13.9
C1CCN[C@@H]2C[C@@H]3CCCCNC[C@H]3[C@@H]2CC1,0.0
C1CCN[C@@H]2C[C@@H]3CCCCNC[C@H]3[C@H]2CC1,16.0

**C10H10BF3O2 (±3 kJ/mol)**

isomer,enthalpy above the lowest of these (kJ/mol)
OB(O)[C@@H]1C[C@H]1c1ccc(C(F)(F)F)cc1,31.8
O=C(O)CBCc1ccc(C(F)(F)F)cc1,243.1
C/C(=C/B(O)O)c1ccc(C(F)(F)F)cc1,0.0
OB(O)C/C=C/c1ccc(C(F)(F)F)cc1,4.9
COC(=O)CBc1ccc(C(F)(F)F)cc1,286.2